## Conformers (calculated, gas phase, atoms numbered as in the SMILES, hydrogens last, ±0.004 eV)

### CN[C@@H]1CC[C@H]2NCCC[C@@H]12

conformer: shape, energy above the lowest (eV)
- 1: C1-N2-C3-C4 -66°; C5 on C6 equatorial; C3 on C11 axial, 0.000
- 2: C1-N2-C3-C4 -175°; C5 on C6 equatorial; C3 on C11 axial, 0.019
- 3: C1-N2-C3-C4 75°; C5 on C6 equatorial; C3 on C11 axial, 0.077
- 4: C1-N2-C3-C4 -169°; C5 on C6 axial; C3 on C11 equatorial, 0.079
- 5: C1-N2-C3-C4 -145°; C5 on C6 equatorial; C3 on C11 axial, 0.079

### CN[C@@H]1CC[C@H]2NCCC[C@H]12

- 1: C1-N2-C3-C4 -75°; C5 on C6 equatorial; C3 on C11 equatorial, 0.000
- 2: C1-N2-C3-C4 -160°; C5 on C6 equatorial; C3 on C11 equatorial, 0.088
- 3: C1-N2-C3-C4 62°; C5 on C6 equatorial; C3 on C11 equatorial, 0.095
- 4: C1-N2-C3-C4 -153°, 0.259
- 5: C1-N2-C3-C4 -154°, 0.293

### CN[C@@H]1CC[C@@H]2O[C@@H](C(C)C)C[C@@H](C(F)(F)F)[C@H]2C1

- 1: C1-N2-C3-C4 -71°; O7-C8-C9-C10 -180°; C12-C13-C14-F15 59°, 0.000
- 2: C1-N2-C3-C4 -165°; O7-C8-C9-C10 -166°; C12-C13-C14-F15 -49°, 0.016
- 3: C1-N2-C3-C4 -70°; O7-C8-C9-C10 -65°; C12-C13-C14-F15 -178°, 0.028
- 4: C1-N2-C3-C4 178°; O7-C8-C9-C10 -64°; C12-C13-C14-F15 -60°, 0.071
- 5: C1-N2-C3-C4 -64°; O7-C8-C9-C10 -56°; C12-C13-C14-F15 71°, 0.073